Computed proton affinities (isolated molecules, 298.15 K, machine-learned potential, ±0.5 kcal/mol)

COC1CC(C(C)=O)OC1=O

ion formed: atom; proton affinity (kcal/mol)
COC1CC(C(C)=[OH+])OC1=O: O; 202.5
C[OH+]C1CC(C(C)=O)OC1=O: O; 202.4
COC1CC(C(C)=O)OC1=[OH+]: O; 200.5
COC1CC(C(C)=O)[OH+]C1=O: O; 188.4

COC1CC(C(C)C)OC1=O

COC1CC(C(C)C)OC1=[OH+]: O; 205.6
C[OH+]C1CC(C(C)C)OC1=O: O; 193.9
COC1CC(C(C)C)[OH+]C1=O: O; 186.7

COC1CC(C)C(=O)O1

COC1CC(C)C(=[OH+])O1: O; 204.8
C[OH+]C1CC(C)C(=O)O1: O; 186.0